Electron affinities of radicals (computed, gas phase, 298.15 K, ±0.5 kcal/mol)

radical	anion	electron affinity (kcal/mol)
[O]B(O)OCC1CCC1	[O-]B(O)OCC1CCC1	76.6